# Interaction energies, computed (gas phase, molecules kept rigid in the shapes that they have in contact, zero with the same shapes far apart, ±0.1 kcal/mol)

## C=CC(=O)CS and acetonitrile (CC#N), S···N

| distance (Å) | energy (kcal/mol) |
| --- | --- |
| 3.12 | -3.1 |
| 3.32 | -6.1 |
| 3.52 | -6.8 |
| 3.72 | -6.4 |
| 3.92 | -5.7 |
| 4.22 | -4.4 |
| 4.52 | -3.3 |
| 5.02 | -2.0 |
| 5.52 | -1.3 |
| 6.52 | -0.5 |
| 7.52 | -0.2 |
| 9.52 | -0.1 |

## P/C=C/Cl and OC=O, P···H

| distance (Å) | energy (kcal/mol) |
| --- | --- |
| 2.03 | -2.9 |
| 2.23 | -5.7 |
| 2.43 | -6.4 |
| 2.63 | -6.0 |
| 2.83 | -5.3 |
| 3.13 | -4.1 |
| 3.43 | -3.0 |
| 3.93 | -1.8 |
| 4.43 | -1.1 |
| 5.43 | -0.4 |
| 6.43 | -0.2 |
| 8.43 | 0.0 |

## CO[SiH2]OCF and acetamide (CC(N)=O), O···H

| distance (Å) | energy (kcal/mol) |
| --- | --- |
| 1.64 | -2.1 |
| 1.84 | -6.0 |
| 2.04 | -6.8 |
| 2.24 | -6.4 |
| 2.44 | -5.5 |
| 2.74 | -4.1 |
| 3.04 | -3.0 |
| 3.54 | -1.8 |
| 4.04 | -1.1 |
| 5.04 | -0.5 |
| 6.04 | -0.3 |
| 8.04 | -0.1 |

## O=C(O)/C=C/P and methylamine (CN), H···N

| distance (Å) | energy (kcal/mol) |
| --- | --- |
| 1.31 | -4.1 |
| 1.51 | -12.3 |
| 1.71 | -14.0 |
| 1.91 | -13.1 |
| 2.11 | -11.2 |
| 2.41 | -8.3 |
| 2.71 | -6.0 |
| 3.21 | -3.4 |
| 3.71 | -1.9 |
| 4.71 | -0.7 |
| 5.71 | -0.3 |
| 7.71 | -0.1 |

## C=C(F)[C@@H]1CO1 and acetylene (C#C), O···C

| distance (Å) | energy (kcal/mol) |
| --- | --- |
| 2.74 | -1.0 |
| 2.94 | -3.1 |
| 3.14 | -3.6 |
| 3.34 | -3.3 |
| 3.54 | -2.9 |
| 3.84 | -2.1 |
| 4.14 | -1.5 |
| 4.64 | -0.8 |
| 5.14 | -0.5 |
| 6.14 | -0.2 |
| 7.14 | -0.1 |
| 9.14 | 0.0 |

## CO[SiH2]CCO and acetic acid (CC(=O)O), O···H

| distance (Å) | energy (kcal/mol) |
| --- | --- |
| 1.35 | -3.7 |
| 1.55 | -10.5 |
| 1.75 | -11.9 |
| 1.95 | -11.2 |
| 2.15 | -9.6 |
| 2.45 | -7.2 |
| 2.75 | -5.2 |
| 3.25 | -3.0 |
| 3.75 | -1.7 |
| 4.75 | -0.7 |
| 5.75 | -0.3 |
| 7.75 | -0.1 |